# Computed geometry (isolated molecules, Å, at the energy minimum)

## COC(=O)c1cc(C)ccn1, C8H9NO2

Rotational constants (GHz): 2.685, 0.668, 0.539

20
C8H9NO2
C 0.5859 -0.0670 1.9153
C -1.2829 -0.2487 -3.8228
H -0.1854 -1.6795 0.6937
H 0.7521 -0.2782 4.0451
O -0.7806 0.3580 -2.6280
C -0.0889 0.1652 -0.3761
H 0.0870 -1.6946 3.2211
C 0.8871 1.2909 1.8762
H -2.2669 -0.6751 -3.6460
C 0.8154 -0.8900 3.1476
C -0.6313 -0.4878 -1.6119
H -0.6109 -1.0345 -4.1578
O -0.9000 -1.6648 -1.6666
N 0.1999 1.4677 -0.4191
H 1.2760 1.7947 2.7506
C 0.0816 -0.6339 0.7489
C 0.6801 2.0055 0.7015
H 0.9087 3.0626 0.6595
H -1.3347 0.5512 -4.5518
H 1.8075 -1.3418 3.1206

## CO[C@@H]1CC[C@@H](N(C)C)CC1, C9H19NO

Rotational constants (GHz): 2.813, 0.532, 0.467

30
C9H19NO
H -1.2232 -2.3455 2.3641
C -1.2451 0.7888 -0.7771
C 1.3582 -0.3533 -0.1260
H 1.6412 -2.4590 3.1472
H -1.3554 -0.6846 2.9803
C -0.6720 -1.5157 2.8357
H -0.3207 -1.6564 0.1863
O -0.2841 1.5205 -2.9010
H -1.8166 0.0643 1.1494
H -1.9752 1.5981 -0.7437
H -0.3060 3.5759 -2.6525
H 1.8973 0.3873 -2.0839
H -1.9035 2.7987 -2.6024
H -1.0307 2.9249 -4.1380
H -0.3411 -1.8453 3.8184
H 0.4409 2.0912 -1.0620
H 1.8467 0.4669 0.4086
C -0.9158 2.7679 -3.0691
H -1.7066 -0.0420 -1.3180
C 1.0022 0.0786 -1.5441
H 0.5667 -0.7595 -2.0947
H 2.4235 -1.8608 1.6950
C -0.8985 0.3613 0.6461
C 1.4729 -2.1833 2.1082
H 2.0749 -1.1700 -0.1848
N 0.4899 -1.1111 2.0583
C 0.1276 -0.7707 0.6785
H -0.4840 1.2060 1.2047
H 1.1404 -3.0822 1.5640
C -0.0036 1.2090 -1.5471

## C#CCOC(=O)/C=C\N, C6H7NO2

Rotational constants (GHz): 7.056, 0.690, 0.631

16
C6H7NO2
C -0.0064 -4.2471 0.9372
H 0.0608 4.1723 -0.7677
H 0.3615 2.8597 0.3462
H -0.3118 -1.2337 1.9947
H -0.7353 0.3124 -2.0854
H -0.1246 -5.2981 0.8491
O -0.0992 -0.9918 -0.0500
C 0.1249 -3.0540 1.0286
N 0.0591 3.1966 -0.5540
O 0.4248 0.9578 0.9409
C 0.2971 -1.6149 1.1764
H -0.6624 2.7103 -2.4141
C -0.3921 0.9497 -1.2892
H 1.3355 -1.3694 1.3933
C -0.3480 2.2953 -1.4659
C 0.0161 0.3549 -0.0402